Conformers (computed, isolated molecules, atoms numbered as in the SMILES, hydrogens last, from a machine-learned potential, ±0.1 kcal/mol)

**C=Cc1cccc2c1[C@H](C)C[C@@H](Br)[C@@]2(C)NN**

| conformer | shape | relative energy (kcal/mol) |
| --- | --- | --- |
| 1 | C1-C2-C3-C4 -32°; C12-C14-N16-N17 -50°; C14-N16-N17-H35 -150° | 0.00 |
| 2 | C1-C2-C3-C4 30°; C12-C14-N16-N17 -50°; C14-N16-N17-H35 93° | 1.38 |
| 3 | C1-C2-C3-C4 -36°; C12-C14-N16-N17 57°; C14-N16-N17-H35 72° | 2.29 |
| 4 | C1-C2-C3-C4 -32°; C12-C14-N16-N17 -53°; C14-N16-N17-H35 41° | 2.51 |
| 5 | C1-C2-C3-C4 -36°; C12-C14-N16-N17 70°; C14-N16-N17-H35 33° | 3.50 |

**C=Cc1cccc2c1C[C@H](CCO)S[C@@]2(C)OC(F)(F)F**

| conformer | shape | relative energy (kcal/mol) |
| --- | --- | --- |
| 1 | C1-C2-C3-C4 -36°; C9-C10-C11-C12 64°; C10-C11-C12-O13 56°; C11-C12-O13-H35 67°; S14-C15-O17-C18 -163° | 0.00 |
| 2 | C1-C2-C3-C4 -38°; C9-C10-C11-C12 -174°; C10-C11-C12-O13 -52°; C11-C12-O13-H35 82°; S14-C15-O17-C18 -80° | 0.21 |
| 3 | C1-C2-C3-C4 37°; C9-C10-C11-C12 168°; C10-C11-C12-O13 76°; C11-C12-O13-H35 -64°; S14-C15-O17-C18 159° | 0.29 |
| 4 | C1-C2-C3-C4 38°; C9-C10-C11-C12 64°; C10-C11-C12-O13 64°; C11-C12-O13-H35 -69°; S14-C15-O17-C18 61° | 0.91 |
| 5 | C1-C2-C3-C4 -38°; C9-C10-C11-C12 63°; C10-C11-C12-O13 61°; C11-C12-O13-H35 -79°; S14-C15-O17-C18 -79° | 1.46 |

**C=Cc1cccc2c1NCC2**

| conformer | shape | relative energy (kcal/mol) |
| --- | --- | --- |
| 1 | C1-C2-C3-C4 -159° | 0.00 |
| 2 | C1-C2-C3-C4 -29° | 0.77 |
| 3 | C1-C2-C3-C4 -28° | 2.55 |

**C=Cc1cccc2nc(CCO)c(S(C)(=O)=O)cc12**

| conformer | shape | relative energy (kcal/mol) |
| --- | --- | --- |
| 1 | C1-C2-C3-C4 -35°; N8-C9-C10-C11 -16°; C9-C10-C11-O12 68°; C10-C11-O12-H30 -63°; C9-C13-S14-C15 71°; hydrogen bond O12-H···N8 2.08 Å | 0.00 |
| 2 | C1-C2-C3-C4 35°; N8-C9-C10-C11 -15°; C9-C10-C11-O12 68°; C10-C11-O12-H30 -63°; C9-C13-S14-C15 -78°; hydrogen bond O12-H···N8 2.09 Å | 0.51 |
| 3 | C1-C2-C3-C4 -140°; N8-C9-C10-C11 1°; C9-C10-C11-O12 -64°; C10-C11-O12-H30 67°; C9-C13-S14-C15 -76°; hydrogen bond O12-H···N8 2.14 Å | 0.88 |
| 4 | C1-C2-C3-C4 -35°; N8-C9-C10-C11 -61°; C9-C10-C11-O12 -68°; C10-C11-O12-H30 173°; C9-C13-S14-C15 -73° | 0.90 |
| 5 | C1-C2-C3-C4 -35°; N8-C9-C10-C11 81°; C9-C10-C11-O12 -176°; C10-C11-O12-H30 -170°; C9-C13-S14-C15 -74° | 2.87 |